Bond lengths and angles of C=C[C@H](S/C=C\Br)c1ccncc1, calculated (isolated molecules, atoms numbered as in the SMILES, hydrogens last):

bond,length (Å)
C1=C2,1.332
C2-C3,1.496
C3-S4,1.834
S4-C5,1.741
C5=C6,1.332
C6-Br7,1.878
C3-C8,1.508
C8:C9,1.390
C9:C10,1.390
C10:N11,1.334
N11:C12,1.336
C12:C13,1.389
C13:C8,1.393

angle,value (degrees)
C1-C2-C3,123.2
C2-C3-S4,111.5
C2-C3-C8,112.2
S4-C3-C8,106.5
C3-S4-C5,99.6
S4-C5-C6,124.2
C5-C6-Br7,122.2
C3-C8-C9,120.7
C3-C8-C13,121.7
C9-C8-C13,117.6
C8-C9-C10,119.1
C9-C10-N11,123.8
C10-N11-C12,116.7
N11-C12-C13,123.9